**Vibrations, calculated (gas phase, harmonic)**

**COC(=O)/C=C\Cl, C4H5ClO2**

Harmonic vibrations (cm^-1): 37, 139, 148, 168, 268, 360, 362, 547, 695, 720, 801, 824, 955, 966, 1043, 1186, 1201, 1220, 1259, 1395, 1478, 1496, 1508, 1665, 1789, 3066, 3148, 3181, 3203, 3222
Zero-point energy: 227.6 kJ/mol
Entropy at 298.15 K (vibrations below 60 cm^-1 counted as 60): 363.3 J/(mol K)
Rotational constants (GHz): 6.721, 1.097, 0.949

**NC(=O)/C=C\C(=O)OCCCl, C6H8ClNO3**

Harmonic vibrations (cm^-1): 13, 42, 60, 70, 107, 190, 230, 266, 279, 332, 353, 432, 460, 549, 586, 642, 708, 742, 788, 800, 807, 856, 869, 962, 1030, 1033, 1075, 1091, 1148, 1223, 1245, 1264, 1296, 1334, 1396, 1416, 1451, 1498, 1504, 1634, 1682, 1740, 1766, 3097, 3107, 3159, 3181, 3183, 3200, 3512, 3702
Zero-point energy: 377.5 kJ/mol
Entropy at 298.15 K (vibrations below 60 cm^-1 counted as 60): 454.4 J/(mol K)
Rotational constants (GHz): 2.942, 0.323, 0.300

**O/N=C(/C[SiH3])c1ccco1, C6H9NO2Si**

Harmonic vibrations (cm^-1): 52, 66, 93, 114, 194, 221, 290, 310, 391, 422, 513, 534, 567, 582, 608, 688, 722, 761, 777, 844, 854, 896, 901, 924, 942, 963, 971, 990, 1042, 1095, 1127, 1163, 1200, 1213, 1252, 1316, 1387, 1420, 1448, 1526, 1611, 1670, 2250, 2260, 2264, 3063, 3122, 3265, 3289, 3312, 3842
Zero-point energy: 366.8 kJ/mol
Entropy at 298.15 K (vibrations below 60 cm^-1 counted as 60): 422.7 J/(mol K)
Rotational constants (GHz): 1.460, 0.971, 0.637